Acidities (computed, isolated molecules, 298.15 K, machine-learned potential, ±0.4 kcal/mol):

CC(O)(O)C(F)F:

{"ion_formed": "CC([O-])(O)C(F)F", "atom": "O", "deprotonation_enthalpy_kcal_per_mol": 355.5}

CC(O)(O)C(N)=O:

{"ion_formed": "CC(O)(O)C([NH-])=O", "atom": "N", "deprotonation_enthalpy_kcal_per_mol": 346.4}
{"ion_formed": "CC([O-])(O)C(N)=O", "atom": "O", "deprotonation_enthalpy_kcal_per_mol": 352.9}

CC(O)(O)C=O:

{"ion_formed": "CC([O-])(O)C=O", "atom": "O", "deprotonation_enthalpy_kcal_per_mol": 351.1}

CC(O)(O)CCO:

{"ion_formed": "CC([O-])(O)CCO", "atom": "O", "deprotonation_enthalpy_kcal_per_mol": 351.5}

CC(O)(O)CF:

{"ion_formed": "CC([O-])(O)CF", "atom": "O", "deprotonation_enthalpy_kcal_per_mol": 357.8}

CC(O)(O)CO:

{"ion_formed": "CC([O-])(O)CO", "atom": "O", "deprotonation_enthalpy_kcal_per_mol": 355.6}
{"ion_formed": "CC(O)(O)C[O-]", "atom": "O", "deprotonation_enthalpy_kcal_per_mol": 359.1}

CC(O)(O)F:

{"ion_formed": "CC([O-])(O)F", "atom": "O", "deprotonation_enthalpy_kcal_per_mol": 349.9}

CC(O)(O)O:

{"ion_formed": "CC([O-])(O)O", "atom": "O", "deprotonation_enthalpy_kcal_per_mol": 355.1}

CC(O)(O)S(C)(=O)=O:

{"ion_formed": "[CH2-]S(=O)(=O)C(C)(O)O", "atom": "C", "deprotonation_enthalpy_kcal_per_mol": 357.2}

CC(O)(O)[Si](C)(C)C:

{"ion_formed": "CC([O-])(O)[Si](C)(C)C", "atom": "O", "deprotonation_enthalpy_kcal_per_mol": 359.8}

CC(O)(O)c1ccco1:

{"ion_formed": "CC([O-])(O)c1ccco1", "atom": "O", "deprotonation_enthalpy_kcal_per_mol": 358.5}